## Calculated geometry and vibrations (gas phase, Å, at the energy minimum)

### NCOCOCO, C3H9NO3

Frequencies (harmonic, cm-1): 51, 106, 120, 164, 305, 390, 419, 452, 514, 538, 654, 833, 919, 942, 951, 1039, 1099, 1104, 1130, 1166, 1186, 1290, 1320, 1352, 1404, 1410, 1418, 1446, 1466, 1504, 1516, 1533, 1683, 2996, 3030, 3049, 3092, 3138, 3151, 3529, 3613, 3796
Zero-point energy: 86.9 kcal/mol
Entropy at 298.15 K (vibrations below 60 cm^-1 counted as 60): 366.8 J/(mol K)
Rotational constants (GHz): 3.888, 2.035, 1.671

16
NCOCOCO
N 0.6581 1.5899 -1.1826
C 0.9841 1.5230 0.2026
O 0.8349 0.2385 0.8396
C -0.4804 -0.0553 1.2155
O -1.3087 -0.4222 0.1432
C -0.9901 -1.6892 -0.3843
O 0.1289 -1.6766 -1.2186
H 1.2544 0.9864 -1.7306
H -0.2955 1.2980 -1.3435
H 0.3641 2.2357 0.7495
H 2.0310 1.7764 0.3395
H -0.4111 -0.8772 1.9316
H -0.9535 0.8159 1.6714
H -1.8335 -1.9928 -0.9946
H -0.8507 -2.3871 0.4495
H 0.8681 -1.3634 -0.6882

### NCOCOC[SiH3], C3H11NO2Si

Frequencies (harmonic, cm-1): 35, 58, 72, 140, 173, 197, 263, 357, 362, 464, 521, 599, 645, 788, 824, 879, 936, 942, 955, 960, 964, 979, 1103, 1142, 1168, 1212, 1240, 1260, 1305, 1346, 1393, 1421, 1442, 1489, 1512, 1534, 1680, 2251, 2264, 2269, 2989, 3023, 3029, 3044, 3083, 3096, 3527, 3614
Zero-point energy: 92.3 kcal/mol
Entropy at 298.15 K (vibrations below 60 cm^-1 counted as 60): 407.8 J/(mol K)
Rotational constants (GHz): 4.360, 0.885, 0.795

18
NCOCOC[SiH3]
N 2.5976 -0.1538 -1.8540
C 1.2740 0.2806 -1.5700
O 0.4131 -0.8289 -1.2769
C -0.9177 -0.4483 -1.1163
O -1.1386 0.3325 0.0277
C -0.9137 -0.3891 1.2366
Si -1.1616 0.7992 2.6704
H 3.0059 -0.6089 -1.0505
H 2.6006 -0.8139 -2.6187
H 0.8673 0.8100 -2.4358
H 1.2887 0.9594 -0.7181
H -1.2539 0.1685 -1.9532
H -1.4903 -1.3767 -1.0618
H -1.6083 -1.2356 1.3050
H 0.0991 -0.8035 1.2539
H -0.9435 0.0620 3.9316
H -0.1879 1.9023 2.5763
H -2.5308 1.3444 2.6538

### NCOCOCc1ccc(C(F)(F)F)cc1, C10H12F3NO2

Frequencies (harmonic, cm-1): 4, 35, 42, 56, 76, 106, 144, 177, 196, 257, 271, 311, 341, 367, 398, 406, 414, 437, 479, 518, 585, 598, 622, 644, 662, 742, 773, 823, 828, 857, 863, 932, 947, 960, 977, 994, 1018, 1039, 1090, 1093, 1129, 1140, 1170, 1176, 1203, 1207, 1212, 1238, 1263, 1294, 1332, 1340, 1350, 1360, 1396, 1400, 1423, 1443, 1451, 1494, 1517, 1530, 1560, 1630, 1668, 1675, 3021, 3026, 3039, 3084, 3092, 3104, 3184, 3187, 3205, 3215, 3516, 3606
Zero-point energy: 137.2 kcal/mol
Entropy at 298.15 K (vibrations below 60 cm^-1 counted as 60): 519.1 J/(mol K)
Rotational constants (GHz): 1.054, 0.290, 0.264

28
NCOCOCc1ccc(C(F)(F)F)cc1
N -0.2541 -0.9092 2.2908
C -0.2255 -2.0128 1.3984
O -1.3262 -1.9715 0.4714
C -1.1543 -2.8251 -0.6136
O -0.1750 -2.3881 -1.5226
C -0.4943 -1.1456 -2.1304
C -0.0537 0.0414 -1.3114
C 1.2677 0.1289 -0.8776
C 1.6908 1.2042 -0.1071
C 0.7862 2.2062 0.2274
C 1.2255 3.3935 1.0305
F 1.4210 4.4698 0.2537
F 0.3075 3.7414 1.9417
F 2.3693 3.1696 1.6820
C -0.5330 2.1373 -0.2096
C -0.9466 1.0546 -0.9741
H -0.1636 -0.0384 1.7841
H -1.1215 -0.8841 2.8078
H -0.2939 -2.9457 1.9620
H 0.7072 -1.9973 0.8363
H -2.1266 -2.8799 -1.1077
H -0.8262 -3.8190 -0.3008
H 0.0257 -1.1448 -3.0880
H -1.5697 -1.0859 -2.3235
H 1.9624 -0.6613 -1.1293
H 2.7120 1.2614 0.2390
H -1.2327 2.9148 0.0620
H -1.9784 0.9856 -1.2916

### Nc1ccc(COCOCC(F)(F)F)cc1, C10H12F3NO2

Frequencies (harmonic, cm-1): 23, 33, 39, 60, 70, 122, 144, 190, 242, 249, 291, 305, 362, 379, 400, 400, 417, 446, 490, 541, 555, 562, 609, 620, 652, 700, 735, 784, 830, 846, 859, 868, 931, 959, 971, 985, 992, 1011, 1034, 1094, 1112, 1145, 1163, 1189, 1199, 1205, 1211, 1247, 1293, 1310, 1314, 1325, 1337, 1352, 1361, 1398, 1440, 1466, 1474, 1496, 1502, 1518, 1562, 1634, 1657, 1675, 3029, 3031, 3035, 3092, 3095, 3103, 3168, 3174, 3184, 3191, 3568, 3671
Zero-point energy: 136.8 kcal/mol
Entropy at 298.15 K (vibrations below 60 cm^-1 counted as 60): 516.9 J/(mol K)
Rotational constants (GHz): 0.627, 0.434, 0.297

28
Nc1ccc(COCOCC(F)(F)F)cc1
N 1.2516 3.0254 2.1948
C 1.2749 1.8878 1.3886
C 0.9827 1.9766 0.0262
C 1.0583 0.8525 -0.7836
C 1.4268 -0.3855 -0.2639
C 1.4419 -1.6233 -1.1116
O 0.3212 -2.4813 -0.8584
C -0.7732 -2.2558 -1.6846
O -1.3878 -1.0071 -1.4964
C -1.8854 -0.8290 -0.1963
C -2.8916 0.2932 -0.2386
F -3.9450 -0.0045 -1.0018
F -3.3456 0.5328 0.9995
F -2.3674 1.4272 -0.7031
C 1.7275 -0.4667 1.0955
C 1.6522 0.6495 1.9156
H 0.6397 3.7538 1.8663
H 1.1085 2.8393 3.1730
H 0.6863 2.9283 -0.3954
H 0.7961 0.9351 -1.8299
H 1.4657 -1.3606 -2.1727
H 2.3182 -2.2280 -0.8840
H -1.4762 -3.0621 -1.4646
H -0.4856 -2.2641 -2.7374
H -2.4007 -1.7232 0.1651
H -1.0976 -0.5577 0.5089
H 2.0140 -1.4202 1.5207
H 1.8905 0.5674 2.9683

### Nc1ccc(COCOCC(F)F)cc1, C10H13F2NO2

Frequencies (harmonic, cm-1): 38, 45, 52, 59, 78, 127, 161, 200, 240, 274, 285, 309, 366, 403, 414, 422, 429, 490, 506, 556, 578, 626, 636, 651, 728, 782, 834, 845, 857, 930, 941, 959, 975, 1003, 1009, 1034, 1090, 1101, 1116, 1139, 1144, 1158, 1181, 1197, 1200, 1244, 1271, 1294, 1309, 1332, 1348, 1357, 1364, 1400, 1410, 1440, 1472, 1474, 1495, 1506, 1517, 1561, 1633, 1658, 1675, 3023, 3029, 3033, 3091, 3094, 3101, 3130, 3169, 3170, 3184, 3187, 3568, 3670
Zero-point energy: 142.1 kcal/mol
Entropy at 298.15 K (vibrations below 60 cm^-1 counted as 60): 504.8 J/(mol K)
Rotational constants (GHz): 0.689, 0.536, 0.366

28
Nc1ccc(COCOCC(F)F)cc1
N -1.7838 -3.3489 -0.6762
C -0.7913 -2.3761 -0.5558
C -0.5383 -1.4868 -1.6050
C 0.4844 -0.5557 -1.5059
C 1.2732 -0.4692 -0.3588
C 2.3628 0.5630 -0.2619
O 1.9007 1.8983 -0.4647
C 1.4289 2.5187 0.6920
O 0.2675 1.9367 1.2147
C -0.8527 2.0891 0.3697
C -1.8570 1.0425 0.7660
F -2.9129 1.1058 -0.0917
F -2.3387 1.2909 2.0098
C 1.0192 -1.3579 0.6802
C 0.0067 -2.3056 0.5869
H -2.5321 -3.1008 -1.3018
H -2.1395 -3.6891 0.2014
H -1.1447 -1.5330 -2.5003
H 0.6636 0.1275 -2.3266
H 3.1068 0.4035 -1.0415
H 2.8616 0.4886 0.7089
H 2.1633 2.4532 1.4969
H 1.2523 3.5592 0.4115
H -0.5851 1.9201 -0.6737
H -1.3005 3.0806 0.4816
H -1.4477 0.0343 0.7493
H 1.6075 -1.3014 1.5871
H -0.1741 -2.9873 1.4080